Isomers of C5H4F3NO2 (computed, isolated molecules, 298.15 K, ±0.2 kcal/mol):

isomer: ΔH relative to the lowest isomer listed (kcal/mol)
O=C(O)/N=C/C=C\C(F)(F)F: 2.8
O=C(O)/N=C\C=C\C(F)(F)F: 1.5
O=C(O)/N=C/C=C/C(F)(F)F: 0.0
O=C(O)/N=C\C=C/C(F)(F)F: 4.2